# Computed bond dissociation enthalpy by substituent (isolated molecules, 298.15 K, from a machine-learned potential, ±0.5 kcal/mol)

substituent	molecule	product	bond dissociation enthalpy (kcal/mol)
formyl	O=CCCCCO	O=C[CH]CCCO + [H]	87.4
acetyl	CC(=O)CCCCO	CC(=O)[CH]CCCO + [H]	90.5
dimethylphosphino	CP(C)CCCCO	CP(C)[CH]CCCO + [H]	95.4
chloro	OCCCCCl	OCCC[CH]Cl + [H]	97.4
methyl	CCCCCO	C[CH]CCCO + [H]	98.5